Vibrations of C1CN[C@@]23OCCC[C@@H]2NCC[C@H]3C1, C11H20N2O (computed, isolated molecules, harmonic):

Frequencies (harmonic, cm-1): 57, 112, 172, 188, 197, 216, 280, 297, 339, 362, 407, 424, 444, 455, 502, 527, 551, 583, 619, 651, 713, 754, 771, 790, 862, 872, 894, 897, 904, 937, 953, 959, 1009, 1022, 1039, 1057, 1061, 1076, 1088, 1118, 1129, 1143, 1148, 1170, 1178, 1205, 1213, 1228, 1236, 1256, 1271, 1295, 1306, 1317, 1322, 1344, 1361, 1363, 1370, 1374, 1379, 1385, 1396, 1400, 1411, 1420, 1484, 1486, 1490, 1491, 1494, 1501, 1505, 1512, 1516, 1524, 2977, 2990, 3014, 3022, 3034, 3034, 3038, 3046, 3048, 3059, 3065, 3069, 3080, 3081, 3086, 3102, 3108, 3110, 3526, 3566
Zero-point energy: 8.483 eV
Entropy at 298.15 K (vibrations below 60 cm^-1 counted as 60): 437.9 J/(mol K)
Rotational constants (GHz): 1.033, 0.734, 0.529